# Computed reaction enthalpies from bond strengths (isolated molecules, 298.15 K, bond dissociation enthalpies in kcal/mol, ±0.7 kcal/mol)

Nc1ccc(CN=Cc2ccc(Cl)cc2)cc1 + methane, C → Cc1ccc(N)cc1 + CN=Cc1ccc(Cl)cc1; broken C-C in Nc1ccc(CN=Cc2ccc(Cl)cc2)cc1 86.7, C-H in methane, C 104.7; formed C-C in Cc1ccc(N)cc1 103.5, C-H in CN=Cc1ccc(Cl)cc1 84.3; ΔH 191.4 - 187.8 = 3.6 kcal/mol